Computed bonds broken and formed (gas phase, 298.15 K, bond dissociation enthalpies in kJ/mol, ±2 kJ/mol):

CSC(C)OS(C)(=O)=O + [H][H] -> CCOS(C)(=O)=O + CS; broken C-S in CSC(C)OS(C)(=O)=O 302.5, H-H in [H][H] 435.4; formed C-H in CCOS(C)(=O)=O 410.6, S-H in CS 360.3; ΔH 737.9 - 770.9 = -33.0 kJ/mol